# Conformers (computed, isolated molecules, atoms numbered as in the SMILES, hydrogens last, ±0.1 kcal/mol)

## CC(C)(CO)c1cnnnc1S

conformer,shape,ΔE (kcal/mol)
1,C1-C2-C4-O5 -64°; C2-C4-O5-H21 -81°; C1-C2-C6-C7 1°; N10-C11-S12-H23 0°,0.00
2,C1-C2-C4-O5 -59°; C2-C4-O5-H21 72°; C1-C2-C6-C7 121°; N10-C11-S12-H23 1°,0.50
3,C1-C2-C4-O5 57°; C2-C4-O5-H21 -171°; C1-C2-C6-C7 -121°; N10-C11-S12-H23 -1°,0.60
4,C1-C2-C4-O5 -57°; C2-C4-O5-H21 172°; C1-C2-C6-C7 123°; N10-C11-S12-H23 2°,0.98
5,C1-C2-C4-O5 60°; C2-C4-O5-H21 -180°; C1-C2-C6-C7 119°; N10-C11-S12-H23 0°,1.58

## CC(C)(CO)c1nnc(CO)nc1C#N

conformer,shape,ΔE (kcal/mol)
1,C1-C2-C4-O5 -56°; C2-C4-O5-H24 -77°; C1-C2-C6-N7 119°; N8-C9-C10-O11 180°; C9-C10-O11-H27 1°; hydrogen bond O5-H···N7 2.16 Å; hydrogen bond O11-H···N12 2.07 Å,0.00
2,C1-C2-C4-O5 173°; C2-C4-O5-H24 75°; C1-C2-C6-N7 -16°; N8-C9-C10-O11 6°; C9-C10-O11-H27 -8°; hydrogen bond O11-H···N8 2.05 Å,1.85
3,C1-C2-C4-O5 -59°; C2-C4-O5-H24 -89°; C1-C2-C6-N7 -120°; N8-C9-C10-O11 -3°; C9-C10-O11-H27 5°; hydrogen bond O11-H···N8 2.05 Å,2.56
4,C1-C2-C4-O5 60°; C2-C4-O5-H24 180°; C1-C2-C6-N7 119°; N8-C9-C10-O11 -180°; C9-C10-O11-H27 0°; hydrogen bond O11-H···N12 2.07 Å,2.62
5,C1-C2-C4-O5 -177°; C2-C4-O5-H24 -180°; C1-C2-C6-N7 24°; N8-C9-C10-O11 179°; C9-C10-O11-H27 0°; hydrogen bond O11-H···N12 2.06 Å,3.10

## CC(C)(COC(=O)N(C#N)C(=O)c1nnns1)[C@@H](N)[Si](C)(C)C

conformer,shape,ΔE (kcal/mol)
1,C1-C2-C4-O5 -57°; C2-C4-O5-C6 103°; C4-O5-C6-O7 6°; O5-C6-N8-C9 27°; C6-N8-C11-O12 -152°,0.00
2,C1-C2-C4-O5 -66°; C2-C4-O5-C6 158°; C4-O5-C6-O7 3°; O5-C6-N8-C9 21°; C6-N8-C11-O12 -154°,0.55
3,C1-C2-C4-O5 167°; C2-C4-O5-C6 -151°; C4-O5-C6-O7 -4°; O5-C6-N8-C9 -22°; C6-N8-C11-O12 153°,1.19
4,C1-C2-C4-O5 -58°; C2-C4-O5-C6 -104°; C4-O5-C6-O7 -2°; O5-C6-N8-C9 23°; C6-N8-C11-O12 -153°,1.56

## CC(C)(COC(F)(F)F)[C@@]1(Cl)CCCN1

conformer,shape,ΔE (kcal/mol)
1,C1-C2-C4-O5 -64°; C2-C4-O5-C6 174°; C4-O5-C6-F7 -63°; C1-C2-C10-Cl11 172°; hydrogen bond N15-H···O5 2.19 Å,0.00
2,C1-C2-C4-O5 178°; C2-C4-O5-C6 -175°; C4-O5-C6-F7 -178°; C1-C2-C10-Cl11 67°,1.07
3,C1-C2-C4-O5 69°; C2-C4-O5-C6 -173°; C4-O5-C6-F7 -58°; C1-C2-C10-Cl11 68°,1.33
4,C1-C2-C4-O5 54°; C2-C4-O5-C6 176°; C4-O5-C6-F7 179°; C1-C2-C10-Cl11 -67°,1.58
5,C1-C2-C4-O5 62°; C2-C4-O5-C6 178°; C4-O5-C6-F7 60°; C1-C2-C10-Cl11 -179°,1.97

## CC(C)(COC(F)(F)F)[C@H]1C[C@@H](S(C)(=O)=O)C1

conformer,shape,ΔE (kcal/mol)
1,C1-C2-C4-O5 62°; C2-C4-O5-C6 176°; C4-O5-C6-F7 179°; C1-C2-C10-C11 72°; C11-C12-S13-C14 172°,0.00
2,C1-C2-C4-O5 -61°; C2-C4-O5-C6 -176°; C4-O5-C6-F7 -180°; C1-C2-C10-C11 -176°; C11-C12-S13-C14 172°,0.17
3,C1-C2-C4-O5 -178°; C2-C4-O5-C6 171°; C4-O5-C6-F7 177°; C1-C2-C10-C11 -166°; C11-C12-S13-C14 -68°,0.18
4,C1-C2-C4-O5 -178°; C2-C4-O5-C6 173°; C4-O5-C6-F7 -63°; C1-C2-C10-C11 -165°; C11-C12-S13-C14 172°,0.67
5,C1-C2-C4-O5 -60°; C2-C4-O5-C6 179°; C4-O5-C6-F7 179°; C1-C2-C10-C11 -52°; C11-C12-S13-C14 -69°,0.88

## CC(C)(COC(F)(F)F)C1CCCC1

conformer,shape,ΔE (kcal/mol)
1,C1-C2-C4-O5 178°; C2-C4-O5-C6 -175°; C4-O5-C6-F7 61°; C1-C2-C10-C11 53°,0.00
2,C1-C2-C4-O5 65°; C2-C4-O5-C6 173°; C4-O5-C6-F7 58°; C1-C2-C10-C11 -171°,0.08
3,C1-C2-C4-O5 -58°; C2-C4-O5-C6 -180°; C4-O5-C6-F7 180°; C1-C2-C10-C11 -179°,0.62
4,C1-C2-C4-O5 55°; C2-C4-O5-C6 175°; C4-O5-C6-F7 58°; C1-C2-C10-C11 -56°,1.11
5,C1-C2-C4-O5 -60°; C2-C4-O5-C6 -180°; C4-O5-C6-F7 -60°; C1-C2-C10-C11 -59°,1.11